Tautomeric equilibria, computed (isolated molecules, 298.15 K, machine-learned potential, ±0.014 eV):

tautomer A         tautomer B       ΔH (A to B) (eV)  ΔG (A to B) (eV)
N=C1CC=C(F)S1      Nc1ccc(F)s1      -0.215            -0.213
O=C1CC=C(Br)S1     Oc1ccc(Br)s1     0.255             0.256
O=C1CC=C(C2CC2)S1  Oc1ccc(C2CC2)s1  0.268             0.269
O=C1CC=C(Cl)S1     Oc1ccc(Cl)s1     0.268             0.268